Computed effects of one substituent (gas phase, 298.15 K, ±0.6 kcal/mol)

Bond dissociation enthalpy:

substituent: molecule | product | bond dissociation enthalpy (kcal/mol)
- acetamido: COC(=O)CC(CC=O)NC(C)=O | COC(=O)CC([CH]C=O)NC(C)=O + [H] | 91.7
- methoxy: COC(=O)CC(CC=O)OC | COC(=O)CC([CH]C=O)OC + [H] | 92.0
- difluoromethyl: COC(=O)CC(CC=O)C(F)F | COC(=O)CC([CH]C=O)C(F)F + [H] | 92.0
- carboxy: COC(=O)CC(CC=O)C(=O)O | COC(=O)CC([CH]C=O)C(=O)O + [H] | 92.9
- 2-thienyl: COC(=O)CC(CC=O)c1cccs1 | COC(=O)CC([CH]C=O)c1cccs1 + [H] | 91.2
- cyano: COC(=O)CC(C#N)CC=O | COC(=O)CC(C#N)[CH]C=O + [H] | 92.1
- H: COC(=O)CCCC=O | COC(=O)CC[CH]C=O + [H] | 91.0

- carboxy: O=C(O)c1ccccc1C1CC1 | O=C(O)c1cc[c]cc1C1CC1 + [H] | 112.6
- hydroxy: Oc1ccccc1C1CC1 | Oc1cc[c]cc1C1CC1 + [H] | 113.5
- amino: Nc1ccccc1C1CC1 | Nc1cc[c]cc1C1CC1 + [H] | 113.4
- vinyl: C=Cc1ccccc1C1CC1 | C=Cc1cc[c]cc1C1CC1 + [H] | 112.7
- bromo: Brc1ccccc1C1CC1 | Brc1cc[c]cc1C1CC1 + [H] | 113.1
- methylthio: CSc1ccccc1C1CC1 | CSc1cc[c]cc1C1CC1 + [H] | 112.6
- acetamido: CC(=O)Nc1ccccc1C1CC1 | CC(=O)Nc1cc[c]cc1C1CC1 + [H] | 113.2
- phenyl: c1ccc(-c2ccccc2C2CC2)cc1 | [c]1ccc(-c2ccccc2)c(C2CC2)c1 + [H] | 112.6

Deprotonation enthalpy:

substituent: molecule | product | deprotonation enthalpy (kcal/mol)
- amino: NC(O)C(=O)OCc1ccccc1 | N[C-](O)C(=O)OCc1ccccc1 | 369.4
- formyl: O=CC(O)C(=O)OCc1ccccc1 | O=C[C-](O)C(=O)OCc1ccccc1 | 334.6
- bromo: O=C(OCc1ccccc1)C(O)Br | O=C(OCc1ccccc1)[C-](O)Br | 364.0
- aminomethyl: NCC(O)C(=O)OCc1ccccc1 | NC[C-](O)C(=O)OCc1ccccc1 | 363.8
- acetamido: CC(=O)NC(O)C(=O)OCc1ccccc1 | CC(=O)N[C-](O)C(=O)OCc1ccccc1 | 361.3
- cyclopropyl: O=C(OCc1ccccc1)C(O)C1CC1 | O=C(OCc1ccccc1)[C-](O)C1CC1 | 365.4
- mercapto: O=C(OCc1ccccc1)C(O)S | O=C(OCc1ccccc1)[C-](O)S | 357.6
- phenyl: O=C(OCc1ccccc1)C(O)c1ccccc1 | O=C(OCc1ccccc1)[C-](O)c1ccccc1 | 351.4